Reaction energies (computed, gas phase, 298.15 K, ±0.5 kcal/mol):

reaction	heat of reaction (kcal/mol)	Gibbs energy of reaction (kcal/mol)
CC(C)F + chlorine, ClCl -> CC(F)CCl + hydrogen chloride, Cl	-26.8	-26.4
CC(C)F + methane, C -> ethane, CC + CCF	7.4	6.5
CC(C)F + chlorine, ClCl -> CC(C)(F)Cl + hydrogen chloride, Cl	-32.6	-31.8
CC(F)B(O)O + chlorine, ClCl -> OB(O)C(F)CCl + hydrogen chloride, Cl	-27.4	-26.9
CC(F)B(O)O + methane, C -> ethane, CC + OB(O)CF	5.9	5.1
CC(F)B(O)O + chlorine, ClCl -> CC(F)(Cl)B(O)O + hydrogen chloride, Cl	-31.4	-30.7
CC(F)C(C)(C)C + chlorine, ClCl -> CC(F)C(C)(C)CCl + hydrogen chloride, Cl	-28.6	-28.0
CC(F)C(C)(C)C + chlorine, ClCl -> CC(C)(C)C(F)CCl + hydrogen chloride, Cl	-26.1	-25.7
CC(F)C(C)(C)C + methane, C -> neopentane, CC(C)(C)C + CCF	5.6	4.9
CC(F)C(N)=O + water, O -> CC(F)C(=O)O + ammonia, N	5.4	5.7
CC(F)C(N)=O + chlorine, ClCl -> NC(=O)C(F)CCl + hydrogen chloride, Cl	-25.8	-25.1
CC(F)C(N)=O + chlorine, ClCl -> CC(F)(Cl)C(N)=O + hydrogen chloride, Cl	-28.8	-28.0
CC(F)C(N)=O + methane, C -> acetamide, CC(N)=O + CCF	5.8	2.6
CC(F)C1CCC1 + hydrogen, [H][H] -> CCC(C)C(C)F	-34.2	-27.1
CC(F)C1CCC1 + methane, C -> methylcyclobutane, CC1CCC1 + CCF	7.3	5.2
CC(F)C1CCC1 + methane, C -> ethane, CC + fluoromethylcyclobutane, FCC1CCC1	7.7	6.7
CC(F)C1CCC1 + chlorine, ClCl -> CC(F)C1CC(Cl)C1 + hydrogen chloride, Cl	-32.0	-31.5
CC(F)C1CCC1 + hydrogen, [H][H] -> CCCCC(C)F	-33.9	-27.2
CC(F)C1CCC1 + chlorine, ClCl -> CC(F)C1(Cl)CCC1 + hydrogen chloride, Cl	-32.2	-31.4
CC(F)C1CO1 + methane, C -> ethane, CC + fluoromethyloxirane, FCC1CO1	8.2	7.2
CC(F)C1CO1 + water, O -> CC(F)C(O)CO	-23.6	-12.3
CC(F)C1CO1 + chlorine, ClCl -> FC(CCl)C1CO1 + hydrogen chloride, Cl	-26.0	-25.3
CC(F)C1CO1 + chlorine, ClCl -> CC(F)C1OC1Cl + hydrogen chloride, Cl	-29.8	-29.2